Enthalpies of isomers of C13H11FO2, calculated (isolated molecules, 298.15 K, from a machine-learned potential, ±1.1 kJ/mol)

| isomer | ΔH relative to the lowest isomer listed (kJ/mol) |
| --- | --- |
| C=C/C=C(\C(=O)[C@H]1CO1)c1ccc(F)cc1 | 4.7 |
| C=C/C=C(/C(=O)[C@H]1CO1)c1ccc(F)cc1 | 0.0 |